Bonds broken and formed, calculated (isolated molecules, 298.15 K, bond dissociation enthalpies in kJ/mol, ±2 kJ/mol)

FCOCCl + N → NCOCCl + F
Broken: C-F in FCOCCl 486.5, N-H in N 448.6
Formed: C-N in NCOCCl 376.4, F-H in F 570.3
ΔH = 935.1 - 946.7 = -11.6 kJ/mol

CC(=O)C1=CC(CC(=O)O)C1 + [H][H] → O=CO + CC(=O)C1=CC(C)C1
Broken: C-C in CC(=O)C1=CC(CC(=O)O)C1 388.7, H-H in [H][H] 435.4
Formed: C-H in O=CO 411.6, C-H in CC(=O)C1=CC(C)C1 422.9
ΔH = 824.1 - 834.5 = -10.4 kJ/mol